**Calculated conformers of NC/C(CO)=N\O (gas phase, atoms numbered as in the SMILES, hydrogens last, from a machine-learned potential, ±0.4 kJ/mol)**

conformer: shape | ΔE (kJ/mol)
1: H8-N1-C2-C3 -57°; N1-C2-C3-C4 -110°; C2-C3-C4-O5 178°; C3-C4-O5-H14 1°; C3-N6-O7-H15 177°; hydrogen bond O5-H···N6 2.05 Å | 0.00
2: H8-N1-C2-C3 -176°; N1-C2-C3-C4 -13°; C2-C3-C4-O5 -61°; C3-C4-O5-H14 -68°; C3-N6-O7-H15 -179° | 0.22
3: H8-N1-C2-C3 -80°; N1-C2-C3-C4 -9°; C2-C3-C4-O5 -179°; C3-C4-O5-H14 0°; C3-N6-O7-H15 -180°; hydrogen bond O5-H···N6 2.02 Å | 2.44
4: H8-N1-C2-C3 61°; N1-C2-C3-C4 -108°; C2-C3-C4-O5 -61°; C3-C4-O5-H14 -67°; C3-N6-O7-H15 179° | 3.96